Geometry (computed, isolated molecules, Å, at the energy minimum)

39
C11H20FN4OPS
C 2.3791 -2.4348 1.7031
H -5.5547 2.7934 -2.7955
H 3.0443 -2.0340 0.9383
H 1.6095 -3.0353 1.2117
O 3.0050 -0.4144 -0.9858
C -2.4766 1.3383 -2.2316
H -0.0608 -2.4128 3.0119
C 1.7510 -1.3123 2.5270
H 0.5937 1.0846 -2.3931
H -5.1460 1.8291 -1.3468
C 1.0438 -0.2941 1.6132
S -2.5213 0.0673 -1.0382
N -1.3717 1.7524 -2.8581
N 1.5005 0.9414 -1.9760
F -5.5514 0.7924 -3.0120
C 0.7635 -1.2234 -1.1452
H 2.2364 1.5989 -2.1632
N -3.1263 2.8789 -3.6988
H 0.3263 -1.1178 4.1522
H -1.2123 3.1814 -4.3086
H 0.4816 0.4056 2.2403
H -0.5193 1.2743 -0.4374
C 1.8640 -0.2194 -1.3730
C -5.0129 1.9283 -2.4226
H 2.9480 -3.1027 2.3517
H 2.4364 0.2597 3.8592
H 3.3483 -1.2475 3.9876
H 0.0127 -1.1999 -1.9382
H 1.2521 -2.6211 4.1741
N -1.8275 2.6705 -3.7008
H 3.5991 -0.1807 2.6008
C 2.8499 -0.5739 3.2888
P -0.1861 -1.0290 0.4452
H -1.5336 0.9231 0.9745
C 0.7549 -1.9006 3.5232
H 1.7869 0.2877 1.0632
C -1.1295 0.5154 0.0489
C -3.5749 2.0421 -2.7620
H 1.2180 -2.2112 -1.1282
SMILES: CC(C)(C)C[P@@](CSc1n[nH]nc1CF)CC(N)=O

31
C10H19NO
H 2.4263 -2.7318 -0.0153
H -3.5832 1.3905 -1.6461
H -1.1725 1.2057 -2.3185
H 2.5436 -1.5009 2.0539
C -0.0772 0.6802 0.4169
H 3.8902 -1.0116 1.0357
O 0.7701 -1.5878 -0.0777
H 2.5888 -1.2606 -0.9795
C 2.1835 -1.6697 -0.0459
H -3.4554 -0.1931 -0.8731
H 0.0451 1.6542 -0.0659
N -2.4203 1.4193 0.0554
H -1.8543 -0.3936 1.0481
C -1.7711 0.3247 -2.0746
C 0.2668 -0.3808 -0.6452
H 0.7054 1.5436 2.1921
C -0.8911 -0.8041 -1.5386
C 2.3585 0.4918 1.2958
H -1.5509 1.1165 1.8978
H 1.0523 0.0431 -1.2821
H 0.5744 -0.2013 2.2666
H -3.2196 1.7169 0.5972
H 2.9353 0.9389 2.1071
H -0.4622 -1.3721 -2.3648
C -2.8954 0.7205 -1.1286
H -1.5067 -1.5090 -0.9748
C 2.8034 -0.9588 1.1417
C -1.5245 0.6475 0.9132
C 0.8690 0.6288 1.6184
H -2.2327 -0.0108 -3.0047
H 2.6046 1.0637 0.3955
SMILES: C1CC[C@@H]2CNCCC[C@@H]2OC1

20
C7H11NO
H 0.2324 -1.2436 1.2677
H 0.7643 -0.1808 -1.5218
C 0.4147 -0.9553 -0.8372
H 2.5199 -1.2720 0.9675
O 1.5016 2.0456 -0.5035
C -0.0647 0.8094 0.8775
H -2.9745 -0.1248 -0.7754
H -0.0698 0.9874 1.9584
H -1.3491 -2.1818 -0.6041
H -1.2830 -1.3317 -2.1261
H 0.9967 -1.8564 -1.0382
H -2.1715 1.5234 0.7607
C 0.6722 -0.4980 0.5980
H 0.1026 2.9918 0.5762
C -1.9322 -0.1460 -0.4811
N 2.0735 -0.3648 0.9790
H 2.5531 0.2182 0.3047
C 0.5756 2.0394 0.2717
C -1.4920 0.7673 0.3869
C -1.0697 -1.2271 -1.0610
SMILES: N[C@@H]1CCC=C[C@@H]1C=O

20
C7H11NO
C 0.2459 -1.9628 0.4477
H -0.2335 -2.8614 0.8393
C 0.6170 2.2869 0.2059
C 0.6476 -1.0711 1.5857
H -1.1625 0.1610 -2.6381
O 1.0510 2.6806 -0.8498
N -1.0396 0.7741 -1.8421
H -1.6809 -1.1414 -0.0785
C -0.6875 -1.2470 -0.5207
H -1.1571 1.2835 0.6453
C 0.4637 0.2496 1.5755
H 0.7491 2.8920 1.1223
C -0.1645 0.1386 -0.8623
C -0.1264 0.9874 0.4017
H -0.5979 1.6174 -2.1865
H 1.1443 -2.3037 -0.0753
H -0.8021 -1.8315 -1.4358
H 1.1065 -1.5315 2.4519
H 0.8687 0.0406 -1.2225
H 0.7585 0.8389 2.4365
SMILES: N[C@@H]1CCC=C[C@H]1C=O

29
C8H13FN2O4S
N -0.4058 1.9872 1.5405
F -1.9592 1.2508 -0.2887
N 2.8570 1.0621 0.4645
C -1.7521 -1.0839 -1.6879
H 0.2876 0.9426 -1.2817
H -2.7228 0.0278 1.0795
H -0.7353 0.0455 -3.2826
C -1.3077 -1.0601 -0.2165
S 2.2158 0.0733 1.5729
C 0.4967 -0.1076 -1.4812
C -0.6323 0.5060 1.5637
O 0.3887 2.4488 0.7352
C 0.5373 -0.4060 1.1566
H -0.9363 0.3150 2.5867
H 0.6890 -1.9353 -0.3555
H -2.0890 -2.0798 -1.9667
O 2.0933 0.8048 2.7906
O -1.0890 2.6386 2.3039
C 0.2281 -0.9549 -0.2346
H -1.6371 -1.9414 0.3360
H 1.5241 -0.1901 -1.8328
H -2.5797 -0.3994 -1.8568
H -0.0716 -1.5512 -2.9803
C -0.5016 -0.6723 -2.4994
H 2.3320 1.9136 0.3268
H 3.1279 0.5877 -0.3822
O 2.9628 -1.1397 1.4841
H 0.4551 -1.2562 1.8409
C -1.7759 0.1741 0.5649
SMILES: NS(=O)(=O)[C@@H]1[C@@H]2CCC[C@@H]2[C@H](F)[C@@H]1[N+](=O)[O-]

29
C8H13FN2O4S
C -0.0397 -0.5758 -0.7829
C 0.3428 0.9140 -0.6472
N -0.5033 3.4589 -0.5537
S -1.0936 1.9440 -0.3944
H 0.7719 1.2994 -1.5687
H 0.9211 -3.1358 -0.1914
H 2.3624 1.3820 0.1017
H 0.6297 -0.9858 -1.5446
O -1.9422 1.7495 -1.5256
N 1.1133 1.6722 1.7151
H -0.2169 3.8769 0.3203
H -1.1310 4.0224 -1.1084
C 1.4576 0.9036 0.4639
H -2.1526 -0.7037 -0.3595
C -1.1848 -2.6532 -0.5853
C -1.4199 -1.1765 -1.0119
O -1.5657 1.6955 0.9317
F 2.6429 -1.0439 -0.1082
C 0.3575 -1.1966 0.5451
C 0.0817 -2.6734 0.3272
H 2.1149 -0.7140 1.8034
C 1.7033 -0.5784 0.8084
H -1.7753 -1.0829 -2.0344
O 1.2033 2.8908 1.6420
H -0.0840 -3.2189 1.2532
H -2.0557 -3.0441 -0.0635
O 0.8038 1.0542 2.7138
H -0.3143 -0.7972 1.3128
H -1.0273 -3.2832 -1.4590
SMILES: NS(=O)(=O)[C@@H]1[C@@H]2CCC[C@H]2[C@@H](F)[C@@H]1[N+](=O)[O-]